**Electron affinities of radicals (calculated, isolated molecules, 298.15 K, from a machine-learned potential, ±0.5 kcal/mol)**

{"radical": "CCC1=Cc2cccc(CC)c2[N]1", "anion": "CCc1cc2cccc(CC)c2[n-]1", "electron_affinity_kcal_per_mol": 56.0}
{"radical": "[C]#CC1CC(=O)N(C(=O)O)C1", "anion": "[C-]#CC1CC(=O)N(C(=O)O)C1", "electron_affinity_kcal_per_mol": 83.8}
{"radical": "C#CC1[CH]C(=O)N(C(=O)O)C1", "anion": "C#CC1[CH-]C(=O)N(C(=O)O)C1", "electron_affinity_kcal_per_mol": 65.2}
{"radical": "C#CC1CC(=O)N(C([O])=O)C1", "anion": "C#CC1CC(=O)N(C(=O)[O-])C1", "electron_affinity_kcal_per_mol": 90.3}